**Conformers of NC(=O)c1cncc(O/C=N/c2cnon2)c1[N+](=O)[O-], computed (gas phase, atoms numbered as in the SMILES, hydrogens last, ±0.004 eV)**

conformer,shape,energy above the lowest (eV)
1,H21-N1-C2-O3 -163°; N1-C2-C4-C5 51°; C7-C8-O9-C10 -122°; C8-O9-C10-N11 2°; C10-N11-C12-C13 141°,0.000
2,H21-N1-C2-O3 -4°; N1-C2-C4-C5 -152°; C7-C8-O9-C10 -80°; C8-O9-C10-N11 0°; C10-N11-C12-C13 146°; hydrogen bond N1-H···O19 2.07 Å,0.019
3,H21-N1-C2-O3 -8°; N1-C2-C4-C5 43°; C7-C8-O9-C10 86°; C8-O9-C10-N11 -3°; C10-N11-C12-C13 -142°,0.034
4,H21-N1-C2-O3 -166°; N1-C2-C4-C5 -150°; C7-C8-O9-C10 87°; C8-O9-C10-N11 2°; C10-N11-C12-C13 -144°; hydrogen bond N1-H···O19 2.18 Å,0.038
5,H21-N1-C2-O3 -4°; N1-C2-C4-C5 -150°; C7-C8-O9-C10 84°; C8-O9-C10-N11 -1°; C10-N11-C12-C13 150°; hydrogen bond N1-H···O19 2.18 Å,0.050